Enthalpies of isomers, calculated (gas phase, 298.15 K, machine-learned potential, ±0.2 kcal/mol)

C4H3F3N4O2:

isomer	ΔH relative to the lowest isomer listed (kcal/mol)
O/N=C(/OC(F)(F)F)n1cncn1	0.0
O/N=C(\OC(F)(F)F)n1cncn1	0.6

C13H15FO:

isomer	ΔH relative to the lowest isomer listed (kcal/mol)
CO[C@H]1CCC=C[C@@H]1c1ccc(F)cc1	0.0
CO[C@H]1CCC=C[C@H]1c1ccc(F)cc1	1.4

C13H14N2:

isomer	ΔH relative to the lowest isomer listed (kcal/mol)
CN(C)/C=C/C=C/c1ccc(C#N)cc1	0.0
CN(C)/C=C/C=C\c1ccc(C#N)cc1	2.0
CN(C)/C=C\C=C\c1ccc(C#N)cc1	4.5
CN(C)/C=C\C=C/c1ccc(C#N)cc1	6.8

C9H16O2SSi:

isomer	ΔH relative to the lowest isomer listed (kcal/mol)
C=C/C=C(/C(=O)[Si](C)(C)C)[S@](C)=O	0.0
C=C/C=C(\C(=O)[Si](C)(C)C)[S@](C)=O	0.8

C10H15N3O:

isomer	ΔH relative to the lowest isomer listed (kcal/mol)
N[C@H]1CC[C@H]2[C@H](Cc3ncno3)[C@H]2C1	0.0
N[C@H]1CC[C@H]2[C@@H](Cc3ncno3)[C@H]2C1	2.9
N[C@H]1CC[C@H]2[C@@H](Cc3ncno3)[C@@H]2C1	29.8
N[C@H]1CC[C@H]2[C@H](Cc3ncno3)[C@@H]2C1	30.0

C5H9NO3S:

isomer	ΔH relative to the lowest isomer listed (kcal/mol)
CS[C@H]1CO[C@H]([N+](=O)[O-])C1	0.0
CS[C@H]1CO[C@@H]([N+](=O)[O-])C1	0.7

C8H16N2:

isomer	ΔH relative to the lowest isomer listed (kcal/mol)
C1CC[C@H]2CCN[C@H]2NC1	0.0
C1CC[C@H]2CCN[C@@H]2NC1	3.2

C2H5BFNO3:

isomer	ΔH relative to the lowest isomer listed (kcal/mol)
O/N=C(\CF)B(O)O	0.0
O=N[C@H](F)CB(O)O	13.4